Bond dissociation enthalpies, calculated (isolated molecules, 298.15 K, ±2 kJ/mol)

CN(C)CC(=O)c1cccc(N)c1:

bond: radicals formed, bond dissociation enthalpy (kJ/mol)
C-N: C[N]C + [CH2]C(=O)c1cccc(N)c1, 303.1
C-C: [CH2]N(C)C + Nc1cccc([C]=O)c1, 311.4
C-H: CN(C)[CH]C(=O)c1cccc(N)c1 + [H] (hydrogen atom), 322.4
C-N: [CH3] (methyl radical) + C[N]CC(=O)c1cccc(N)c1, 329.3
N-H: CN(C)CC(=O)c1cccc([NH])c1 + [H] (hydrogen atom), 382.7
C-H: [CH2]N(C)CC(=O)c1cccc(N)c1 + [H] (hydrogen atom), 387.3
C-C: CN(C)C[C]=O + Nc1c[c]ccc1, 402.0
C-N: CN(C)CC(=O)c1c[c]ccc1 + [NH2] (amino radical), 436.2
C-H: CN(C)CC(=O)c1[c]c(N)ccc1 + [H] (hydrogen atom), 469.1
C-H: CN(C)CC(=O)c1c[c]cc(N)c1 + [H] (hydrogen atom), 470.9
C-H: CN(C)CC(=O)c1[c]ccc(N)c1 + [H] (hydrogen atom), 471.9
C-H: CN(C)CC(=O)c1cc[c]c(N)c1 + [H] (hydrogen atom), 473.2

CN(C)CC(=O)c1cccc(O)c1:

C-N: C[N]C + [CH2]C(=O)c1cccc(O)c1, 303.7
C-C: [CH2]N(C)C + O=[C]c1cccc(O)c1, 313.4
C-H: CN(C)[CH]C(=O)c1cccc(O)c1 + [H] (hydrogen atom), 321.4
C-N: [CH3] (methyl radical) + C[N]CC(=O)c1cccc(O)c1, 330.2
O-H: CN(C)CC(=O)c1cccc([O])c1 + [H] (hydrogen atom), 370.0
C-H: [CH2]N(C)CC(=O)c1cccc(O)c1 + [H] (hydrogen atom), 389.5
C-C: CN(C)C[C]=O + Oc1c[c]ccc1, 403.2
C-O: CN(C)CC(=O)c1c[c]ccc1 + [OH] (hydroxyl radical), 467.5
C-H: CN(C)CC(=O)c1[c]c(O)ccc1 + [H] (hydrogen atom), 467.8
C-H: CN(C)CC(=O)c1[c]ccc(O)c1 + [H] (hydrogen atom), 471.8
C-H: CN(C)CC(=O)c1c[c]cc(O)c1 + [H] (hydrogen atom), 472.0
C-H: CN(C)CC(=O)c1cc[c]c(O)c1 + [H] (hydrogen atom), 476.6

CN(C)CC(=O)c1cccc(S)c1:

C-N: C[N]C + [CH2]C(=O)c1cccc(S)c1, 304.4
C-C: [CH2]N(C)C + O=[C]c1cccc(S)c1, 313.6
C-H: CN(C)[CH]C(=O)c1cccc(S)c1 + [H] (hydrogen atom), 321.3
C-N: [CH3] (methyl radical) + C[N]CC(=O)c1cccc(S)c1, 330.4
S-H: CN(C)CC(=O)c1cccc([S])c1 + [H] (hydrogen atom), 337.0
C-S: CN(C)CC(=O)c1c[c]ccc1 + [SH] (sulfanyl radical), 366.7
C-H: [CH2]N(C)CC(=O)c1cccc(S)c1 + [H] (hydrogen atom), 388.1
C-C: CN(C)C[C]=O + Sc1c[c]ccc1, 401.7
C-H: CN(C)CC(=O)c1[c]c(S)ccc1 + [H] (hydrogen atom), 465.1
C-H: CN(C)CC(=O)c1[c]ccc(S)c1 + [H] (hydrogen atom), 470.1
C-H: CN(C)CC(=O)c1c[c]cc(S)c1 + [H] (hydrogen atom), 471.8
C-H: CN(C)CC(=O)c1cc[c]c(S)c1 + [H] (hydrogen atom), 474.0